# Bond lengths and angles, computed (gas phase, atoms numbered as in the SMILES, hydrogens last)

## CN(C)[C@H]1CCCC[C@@H]1[N+](=O)[O-]

bond: length (Å)
- C1-N2: 1.452
- N2-C3: 1.450
- N2-C4: 1.458
- C4-C5: 1.533
- C5-C6: 1.526
- C6-C7: 1.524
- C7-C8: 1.525
- C8-C9: 1.522
- C9-N10: 1.500
- N10=O11: 1.221
- N10-O12: 1.221
- C9-C4: 1.524
- C1-H13: 1.088
- C1-H14: 1.088
- C1-H15: 1.099
- C3-H16: 1.100
- C3-H17: 1.089
- C3-H18: 1.089
- C4-H19: 1.093
- C5-H20: 1.091
- C5-H21: 1.093
- C6-H22: 1.090
- C6-H23: 1.094
- C7-H24: 1.094
- C7-H25: 1.090
- C8-H26: 1.090
- C8-H27: 1.091
- C9-H28: 1.088

angle: value (degrees)
- C1-N2-C3: 110.8
- C1-N2-C4: 114.8
- C3-N2-C4: 112.2
- N2-C4-C5: 116.4
- N2-C4-C9: 110.4
- C5-C4-C9: 108.7
- C4-C5-C6: 111.0
- C5-C6-C7: 110.7
- C6-C7-C8: 110.9
- C7-C8-C9: 110.0
- C8-C9-N10: 109.2
- C8-C9-C4: 111.9
- N10-C9-C4: 108.8
- C9-N10-O11: 117.5

## Cc1cc(C#N)no1

bond: length (Å)
- C1-C2: 1.481
- C2:C3: 1.356
- C3:C4: 1.419
- C4-C5: 1.429
- C5#N6: 1.157
- C4:N7: 1.314
- N7:O8: 1.380
- O8:C2: 1.348
- C1-H9: 1.088
- C1-H10: 1.088
- C1-H11: 1.086
- C3-H12: 1.073

angle: value (degrees)
- C1-C2-C3: 133.9
- C1-C2-O8: 116.6
- C3-C2-O8: 109.5
- C2-C3-C4: 103.2
- C3-C4-C5: 127.7
- C3-C4-N7: 112.5
- C5-C4-N7: 119.9
- C4-C5-N6: 177.4
- C4-N7-O8: 104.8
- N7-O8-C2: 110.0

## C=Cc1ccc(F)s1

bond: length (Å)
- C1=C2: 1.337
- C2-C3: 1.451
- C3:C4: 1.369
- C4:C5: 1.424
- C5:C6: 1.355
- C6-F7: 1.328
- C6:S8: 1.721
- S8:C3: 1.735
- C1-H9: 1.079
- C1-H10: 1.082
- C2-H11: 1.084
- C4-H12: 1.080
- C5-H13: 1.077

angle: value (degrees)
- C1-C2-C3: 126.2
- C2-C3-C4: 126.7
- C2-C3-S8: 122.3
- C4-C3-S8: 111.0
- C3-C4-C5: 114.0
- C4-C5-C6: 110.3
- C5-C6-F7: 126.7
- C5-C6-S8: 114.3
- F7-C6-S8: 119.0
- C6-S8-C3: 90.4

## FC(F)c1cnnn1/C=N/c1ccsn1

bond: length (Å)
- F1-C2: 1.355
- C2-F3: 1.356
- C2-C4: 1.491
- C4:C5: 1.365
- C5:N6: 1.368
- N6:N7: 1.289
- N7:N8: 1.359
- N8-C9: 1.393
- C9=N10: 1.267
- N10-C11: 1.404
- C11:C12: 1.418
- C12:C13: 1.367
- C13:S14: 1.699
- S14:N15: 1.636
- N8:C4: 1.364
- N15:C11: 1.321
- C2-H16: 1.085
- C5-H17: 1.074
- C9-H18: 1.085
- C12-H19: 1.077
- C13-H20: 1.077

angle: value (degrees)
- F1-C2-F3: 107.3
- F1-C2-C4: 110.1
- F3-C2-C4: 107.9
- C2-C4-C5: 130.5
- C2-C4-N8: 125.4
- C5-C4-N8: 104.1
- C4-C5-N6: 108.9
- C5-N6-N7: 109.1
- N6-N7-N8: 107.7
- N7-N8-C9: 118.0
- N7-N8-C4: 110.2
- C9-N8-C4: 131.8
- N8-C9-N10: 120.0
- C9-N10-C11: 116.8

## O=C(Nc1cccnc1)[C@H]1OCCC[C@H]1C(F)(F)F

bond: length (Å)
- O1=C2: 1.215
- C2-N3: 1.355
- N3-C4: 1.402
- C4:C5: 1.393
- C5:C6: 1.384
- C6:C7: 1.390
- C7:N8: 1.333
- N8:C9: 1.335
- C2-C10: 1.525
- C10-O11: 1.411
- O11-C12: 1.425
- C12-C13: 1.517
- C13-C14: 1.528
- C14-C15: 1.534
- C15-C16: 1.517
- C16-F17: 1.340
- C16-F18: 1.341
- C16-F19: 1.335
- C9:C4: 1.399
- C15-C10: 1.534
- N3-H20: 1.008
- C5-H21: 1.083
- C6-H22: 1.080
- C7-H23: 1.082
- C9-H24: 1.077
- C10-H25: 1.097
- C12-H26: 1.097
- C12-H27: 1.087
- C13-H28: 1.088
- C13-H29: 1.091
- C14-H30: 1.092
- C14-H31: 1.088
- C15-H32: 1.091

angle: value (degrees)
- O1-C2-N3: 126.5
- O1-C2-C10: 119.4
- N3-C2-C10: 114.1
- C2-N3-C4: 128.1
- N3-C4-C5: 117.8
- N3-C4-C9: 123.8
- C5-C4-C9: 118.4
- C4-C5-C6: 119.0
- C5-C6-C7: 118.5
- C6-C7-N8: 123.1
- C7-N8-C9: 118.5
- N8-C9-C4: 122.5
- C2-C10-O11: 110.7
- C2-C10-C15: 113.0

## CCc1cccc2cc(C(N)=O)[nH]c12

bond: length (Å)
- C1-C2: 1.529
- C2-C3: 1.501
- C3:C4: 1.383
- C4:C5: 1.410
- C5:C6: 1.379
- C6:C7: 1.405
- C7:C8: 1.428
- C8:C9: 1.374
- C9-C10: 1.473
- C10-N11: 1.356
- C10=O12: 1.221
- C9:N13: 1.371
- N13:C14: 1.368
- C14:C3: 1.403
- C14:C7: 1.413
- C1-H15: 1.090
- C1-H16: 1.089
- C1-H17: 1.089
- C2-H18: 1.093
- C2-H19: 1.090
- C4-H20: 1.083
- C5-H21: 1.081
- C6-H22: 1.081
- C8-H23: 1.077
- N11-H24: 1.003
- N11-H25: 1.001
- N13-H26: 1.005

angle: value (degrees)
- C1-C2-C3: 112.4
- C2-C3-C4: 122.9
- C2-C3-C14: 121.3
- C4-C3-C14: 115.8
- C3-C4-C5: 122.3
- C4-C5-C6: 121.2
- C5-C6-C7: 118.3
- C6-C7-C8: 133.9
- C6-C7-C14: 119.2
- C8-C7-C14: 106.9
- C7-C8-C9: 106.8
- C8-C9-C10: 133.6
- C8-C9-N13: 109.5
- C10-C9-N13: 117.0